# Bond dissociation enthalpies (calculated, isolated molecules, 298.15 K, some bonds left out, ±0.5 kcal/mol)

## CC(=O)C1SCCCS1

{"bond": "C-C", "radicals_formed": "methyl radical ([CH3]) + O=[C]C1SCCCS1", "bond_dissociation_enthalpy_kcal_per_mol": 84.2}
{"bond": "C-C", "radicals_formed": "acetyl radical (C[C]=O) + [CH]1SCCCS1", "bond_dissociation_enthalpy_kcal_per_mol": 71.6}
{"bond": "C-H", "radicals_formed": "[CH2]C(=O)C1SCCCS1 + hydrogen atom ([H])", "bond_dissociation_enthalpy_kcal_per_mol": 96.5}
{"bond": "C-H", "radicals_formed": "CC(=O)C1S[CH]CCS1 + hydrogen atom ([H])", "bond_dissociation_enthalpy_kcal_per_mol": 96.1}
{"bond": "C-H", "radicals_formed": "CC(=O)C1SC[CH]CS1 + hydrogen atom ([H])", "bond_dissociation_enthalpy_kcal_per_mol": 96.9}

## CC(=O)C1SCCc2nccnc2S1

{"bond": "C-C", "radicals_formed": "methyl radical ([CH3]) + O=[C]C1SCCc2nccnc2S1", "bond_dissociation_enthalpy_kcal_per_mol": 85.0}
{"bond": "C-C", "radicals_formed": "acetyl radical (C[C]=O) + [CH]1SCCc2nccnc2S1", "bond_dissociation_enthalpy_kcal_per_mol": 70.4}
{"bond": "C-H", "radicals_formed": "[CH2]C(=O)C1SCCc2nccnc2S1 + hydrogen atom ([H])", "bond_dissociation_enthalpy_kcal_per_mol": 96.4}
{"bond": "C-H", "radicals_formed": "CC(=O)C1S[CH]Cc2nccnc2S1 + hydrogen atom ([H])", "bond_dissociation_enthalpy_kcal_per_mol": 96.2}
{"bond": "C-H", "radicals_formed": "CC(=O)C1SC[CH]c2nccnc2S1 + hydrogen atom ([H])", "bond_dissociation_enthalpy_kcal_per_mol": 89.2}
{"bond": "C-H", "radicals_formed": "CC(=O)C1SCCc2n[c]cnc2S1 + hydrogen atom ([H])", "bond_dissociation_enthalpy_kcal_per_mol": 107.9}
{"bond": "C-H", "radicals_formed": "CC(=O)C1SCCc2nc[c]nc2S1 + hydrogen atom ([H])", "bond_dissociation_enthalpy_kcal_per_mol": 108.2}